Enthalpies of isomers (computed, isolated molecules, 298.15 K)

C5H6O4 (±1.7 kJ/mol)

isomer	relative enthalpy (kJ/mol)
O=C=C(O)CCC(=O)O	147
O=C(O)C(=O)/C=C/CO	120
O=C[C@@H](O)/C=C\C(=O)O	111
O=C[C@@H]1C[C@H](O)C(=O)O1	103
O=CC[C@@H](C=O)C(=O)O	78
O=CCC(=O)CC(=O)O	62
COC(=O)/C=C/C(=O)O	58
O=C(O)CC(=O)/C=C\O	47
C=CC(C(=O)O)C(=O)O	39
O=C1CC[C@@H](C(=O)O)O1	0

C10H11NO2Si (±3 kJ/mol)

isomer	relative enthalpy (kJ/mol)
COc1ccc(-c2cc([SiH3])no2)cc1	348
COC(=O)C[SiH2]c1ccc(C#N)cc1	147
CC(=O)O[SiH2]Cc1ccc(C#N)cc1	0

C16H26N2O2 (±4 kJ/mol)

isomer	relative enthalpy (kJ/mol)
C#C[C@@H]1CCCC[C@H](NC(=O)NCC2CCC2)[C@H]1OC	282
OCCc1cc[nH]c1CO[C@@H]1CCC[C@H]2CCCN[C@@H]21	94
O=C(CC(=O)N[C@@]12CCCC[C@@H]1CC2)NC1CCCC1	0

C6H15NSi (±0.8 kJ/mol)

isomer	relative enthalpy (kJ/mol)
C/C(=C/N)[Si](C)(C)C	13
C/C(=C\N)[Si](C)(C)C	0